Relaxed molecules: calculated positions (Å); atoms in no particular order

atom x y z
C1 1.26 2.19 1.49
H2 2.26 -0.06 1.42
H3 0.70 -0.17 -3.08
H4 -1.03 0.15 -3.19
H5 -1.56 -2.84 -2.46
F6 0.76 1.01 3.46
H7 -1.91 0.47 0.22
H8 1.53 -2.01 0.22
H9 -0.62 2.15 2.60
H10 0.17 -3.13 -2.31
H11 -2.23 -1.21 0.66
H12 2.32 2.09 1.74
F13 0.79 3.20 3.54
C14 -0.72 -2.79 -1.77
C15 -0.18 0.12 -2.51
C16 -2.03 -0.54 -0.17
Si17 -0.49 -1.06 -1.10
C18 0.97 -1.09 0.05
H19 -2.90 -0.54 -0.83
H20 -0.91 -3.51 -0.97
O21 0.84 1.20 0.59
C22 1.42 -0.04 0.73
H23 -0.01 1.13 -2.13
C24 0.46 2.14 2.77
H25 1.10 3.15 1.02

SMILES: C[Si](C)(C)/C=C\OCC(F)F

---

atom x y z
C1 0.10 -0.27 -0.27
H2 -2.87 1.14 -2.59
H3 -1.92 1.83 -1.26
H4 -3.79 -0.40 -1.00
H5 0.95 -1.45 -2.61
O6 -1.95 -1.28 -1.01
H7 2.01 0.84 4.02
C8 -0.71 -0.77 -1.45
H9 3.46 0.58 3.07
C10 0.88 -0.54 2.00
C11 0.02 -1.85 -2.22
H12 -0.61 -2.18 -3.05
C13 -2.76 -0.13 -0.79
H14 2.21 2.23 0.63
C15 2.49 1.07 3.07
H16 -0.49 -1.87 1.02
O17 -1.04 0.28 -2.33
C18 1.65 0.62 1.91
H19 0.87 -1.11 2.93
C20 1.63 1.32 0.72
C21 0.11 -0.98 0.93
H22 0.24 -2.68 -1.57
H23 -2.66 0.20 0.24
C24 -2.19 0.91 -1.77
C25 0.87 0.89 -0.37
H26 2.66 2.15 3.03
H27 0.86 1.45 -1.29

SMILES: Cc1ccc(C2(C)OCCO2)cc1

---

atom x y z
Br1 2.23 0.57 -1.69
H2 -3.34 -0.94 -2.47
H3 2.92 1.93 2.13
H4 1.78 0.35 0.75
C5 -2.01 -0.37 -0.94
C6 1.41 1.08 0.04
C7 -0.65 -0.40 -0.33
H8 2.91 3.73 1.70
H9 -2.76 0.23 -0.42
C10 -0.10 1.00 -0.09
S11 -0.76 -1.25 1.29
H12 0.04 -0.97 -0.96
H13 1.57 3.25 -0.29
H14 0.07 -3.13 0.09
H15 -1.62 -1.61 -2.60
C16 2.61 2.72 1.46
O17 0.57 -1.14 1.95
H18 -0.42 1.65 -0.91
C19 -0.84 -2.93 0.64
H20 -0.53 1.41 0.83
C21 -2.34 -1.01 -2.06
H22 -1.72 -3.03 0.01
C23 1.88 2.45 0.38
H24 -0.91 -3.59 1.50

SMILES: C=C[C@H](Br)C[C@H](C=C)[S@@](C)=O

---

atom x y z
O1 -0.74 2.36 -1.77
C2 0.73 -1.38 2.95
C3 -0.69 -1.65 -3.30
H4 -1.49 0.93 0.79
N5 -0.34 -2.30 -1.01
H6 -0.64 0.48 -3.68
C7 -0.56 -0.31 -2.95
C8 -0.25 -1.01 -0.67
H9 2.15 3.00 0.41
H10 1.41 3.61 -1.09
C11 -0.54 -2.60 -2.30
H12 0.41 3.41 0.36
C13 0.02 -0.33 3.51
C14 1.26 3.01 -0.20
C15 -0.30 0.02 -1.62
H16 -0.88 -1.94 -4.32
C17 -0.07 1.46 -1.32
C18 -0.15 -0.75 0.79
C19 -0.78 0.51 2.76
H20 1.15 -2.41 1.12
H21 1.33 -2.01 3.59
H22 -1.33 1.31 3.24
C23 0.63 -1.59 1.59
F24 0.11 -0.12 4.84
O25 1.01 1.65 -0.56
C26 -0.85 0.30 1.39
H27 -0.59 -3.65 -2.53

SMILES: COC(=O)c1cccnc1-c1ccc(F)cc1